**Calculated vibrations (gas phase, harmonic)**

FC(F)(F)C/N=C/OC(F)(F)F, C4H3F6NO:

Harmonic vibrations (cm^-1): 29, 48, 58, 95, 145, 224, 286, 307, 328, 383, 441, 463, 539, 543, 575, 622, 633, 679, 807, 858, 871, 972, 990, 1117, 1183, 1196, 1211, 1245, 1269, 1296, 1307, 1331, 1396, 1439, 1492, 1750, 3030, 3121, 3134
Zero-point energy: 224 kJ/mol
Entropy at 298.15 K (vibrations below 60 cm^-1 counted as 60): 439.6 J/(mol K)
Rotational constants (GHz): 2.327, 0.406, 0.397

O=CCN1c2[nH]nnc2C[C@H]1COC(F)(F)F, C8H9F3N4O2:

Harmonic vibrations (cm^-1): 26, 29, 49, 79, 89, 133, 164, 178, 205, 218, 259, 269, 284, 352, 430, 460, 480, 519, 571, 598, 616, 625, 651, 673, 713, 719, 739, 752, 794, 860, 913, 922, 953, 998, 1026, 1040, 1075, 1086, 1105, 1123, 1142, 1189, 1192, 1215, 1240, 1263, 1269, 1285, 1310, 1337, 1348, 1352, 1380, 1408, 1421, 1429, 1438, 1467, 1504, 1508, 1573, 1644, 1789, 2926, 2955, 3034, 3038, 3077, 3094, 3108, 3147, 3667
Zero-point energy: 494 kJ/mol
Entropy at 298.15 K (vibrations below 60 cm^-1 counted as 60): 513.0 J/(mol K)
Rotational constants (GHz): 0.901, 0.270, 0.221

C=C[C@H](OC/C=C\OC(F)(F)F)S(C)(=O)=O, C8H11F3O4S:

Harmonic vibrations (cm^-1): 8, 13, 22, 46, 51, 73, 110, 132, 165, 193, 205, 218, 246, 270, 308, 338, 366, 426, 431, 441, 447, 483, 521, 538, 586, 611, 629, 634, 716, 731, 769, 869, 899, 923, 943, 959, 969, 974, 989, 1011, 1017, 1063, 1110, 1157, 1166, 1185, 1211, 1253, 1261, 1276, 1304, 1315, 1330, 1342, 1348, 1369, 1389, 1448, 1458, 1462, 1468, 1520, 1691, 1732, 3033, 3064, 3087, 3144, 3154, 3171, 3177, 3181, 3199, 3226, 3250
Zero-point energy: 513 kJ/mol
Entropy at 298.15 K (vibrations below 60 cm^-1 counted as 60): 559.3 J/(mol K)
Rotational constants (GHz): 0.766, 0.251, 0.238

CC[C@H]1C[C@H](C(C)=O)OC1=O, C8H12O3:

Harmonic vibrations (cm^-1): 27, 61, 79, 97, 161, 168, 224, 256, 298, 332, 394, 446, 462, 546, 562, 618, 706, 756, 769, 788, 828, 935, 959, 973, 985, 1016, 1036, 1085, 1098, 1130, 1163, 1184, 1203, 1243, 1278, 1299, 1310, 1337, 1364, 1365, 1396, 1402, 1422, 1465, 1478, 1496, 1503, 1510, 1515, 1776, 1852, 3012, 3038, 3042, 3051, 3064, 3089, 3091, 3115, 3120, 3123, 3148, 3172
Zero-point energy: 505 kJ/mol
Entropy at 298.15 K (vibrations below 60 cm^-1 counted as 60): 441.3 J/(mol K)
Rotational constants (GHz): 1.658, 0.815, 0.622

CC[C@H]1C[C@@H](C(C)=O)OC1=O, C8H12O3:

Harmonic vibrations (cm^-1): 39, 70, 82, 106, 157, 161, 203, 236, 283, 325, 385, 403, 492, 552, 575, 600, 657, 730, 785, 821, 834, 928, 962, 985, 992, 1022, 1036, 1087, 1102, 1153, 1165, 1176, 1214, 1263, 1275, 1303, 1320, 1347, 1352, 1370, 1398, 1402, 1422, 1467, 1477, 1496, 1501, 1510, 1515, 1778, 1853, 3019, 3037, 3040, 3044, 3051, 3074, 3091, 3114, 3121, 3124, 3145, 3172
Zero-point energy: 505 kJ/mol
Entropy at 298.15 K (vibrations below 60 cm^-1 counted as 60): 442.4 J/(mol K)
Rotational constants (GHz): 1.774, 0.721, 0.574

COc1nnc(C#N)c(Cc2c[nH]cc2SCC(=O)O)n1, C12H11N5O3S:

Harmonic vibrations (cm^-1): 18, 38, 51, 59, 68, 76, 90, 117, 121, 149, 166, 180, 200, 220, 241, 263, 279, 324, 361, 382, 422, 437, 457, 492, 505, 522, 534, 544, 601, 609, 618, 647, 661, 671, 681, 728, 759, 764, 799, 802, 827, 851, 888, 902, 937, 939, 976, 1056, 1092, 1093, 1122, 1124, 1172, 1184, 1186, 1206, 1219, 1236, 1256, 1274, 1299, 1313, 1340, 1388, 1391, 1399, 1432, 1473, 1476, 1479, 1498, 1505, 1523, 1535, 1558, 1588, 1597, 1798, 2285, 3062, 3068, 3088, 3123, 3154, 3171, 3182, 3269, 3275, 3684, 3770
Zero-point energy: 610 kJ/mol
Entropy at 298.15 K (vibrations below 60 cm^-1 counted as 60): 603.3 J/(mol K)
Rotational constants (GHz): 0.373, 0.296, 0.201